Calculated geometry and vibrations (gas phase, Å, at the energy minimum):

**[SiH3]/C=C/C=C/C=C\Cl, C6H9ClSi**

Frequencies (harmonic, cm-1): 61, 62, 90, 132, 158, 228, 228, 253, 390, 446, 467, 634, 645, 650, 732, 778, 818, 821, 895, 936, 947, 954, 975, 982, 1033, 1115, 1149, 1198, 1244, 1302, 1322, 1334, 1381, 1593, 1650, 1672, 2244, 2248, 2254, 3118, 3133, 3147, 3166, 3176, 3233
Zero-point energy: 78.6 kcal/mol
Entropy at 298.15 K (vibrations below 60 cm^-1 counted as 60): 420.9 J/(mol K)
Rotational constants (GHz): 5.178, 0.351, 0.330

17
[SiH3]/C=C/C=C/C=C\Cl
C -3.6857 -1.5240 0.2458
H 2.8508 2.4044 1.2997
C -0.2108 -0.4324 -0.3978
H 0.6032 1.0549 0.9380
C 2.0557 0.5461 -0.5045
H 3.7614 2.6615 -0.9175
H 0.0064 -1.0491 -1.2642
H -4.4268 -2.1997 -0.1484
H -1.6373 0.1048 1.0528
C -2.4635 -1.3923 -0.2841
Si 3.3734 1.6858 0.1211
Cl -4.2299 -0.6355 1.6191
H 2.2484 -0.0803 -1.3724
H 4.5838 0.9301 0.5027
H -2.2468 -2.0096 -1.1479
C 0.8398 0.4473 0.0689
C -1.4220 -0.5121 0.1887

**[SiH3]/C=C/C=C\C=C/Cl, C6H9ClSi**

Frequencies (harmonic, cm-1): 36, 76, 87, 144, 149, 170, 243, 327, 351, 485, 506, 633, 646, 706, 730, 770, 802, 828, 862, 938, 947, 954, 975, 990, 1020, 1024, 1139, 1210, 1248, 1283, 1333, 1366, 1444, 1582, 1641, 1667, 2246, 2248, 2252, 3120, 3149, 3162, 3186, 3194, 3232
Zero-point energy: 78.8 kcal/mol
Entropy at 298.15 K (vibrations below 60 cm^-1 counted as 60): 417.8 J/(mol K)
Rotational constants (GHz): 6.805, 0.360, 0.343

17
[SiH3]/C=C/C=C\C=C/Cl
Cl 2.2331 -3.2240 -2.7601
H -0.9586 0.0133 0.2090
C -0.2677 1.6942 1.2580
H 0.6149 2.2840 1.4939
C 0.4347 -1.7741 -1.3474
C 0.6738 -2.8233 -2.1446
H 2.4434 -1.0022 -1.2192
H -1.8959 2.1777 3.4209
H 2.0284 0.8583 0.1897
C 1.1894 0.2287 -0.0828
H -2.2945 3.5381 1.5013
C 1.4286 -0.8311 -0.8860
H -2.9234 1.2118 1.4660
Si -1.9171 2.1809 1.9443
C -0.0960 0.6206 0.4612
H -0.0983 -3.5041 -2.4637
H -0.5947 -1.6487 -1.0404

**[SiH3]/C=C/C=C\C=C\Cl, C6H9ClSi**

Frequencies (harmonic, cm-1): 59, 76, 113, 129, 163, 176, 219, 293, 324, 425, 445, 584, 647, 680, 762, 816, 829, 861, 876, 945, 947, 955, 975, 992, 1022, 1033, 1154, 1218, 1254, 1281, 1313, 1353, 1436, 1587, 1643, 1668, 2245, 2248, 2254, 3119, 3150, 3157, 3174, 3198, 3208
Zero-point energy: 78.6 kcal/mol
Entropy at 298.15 K (vibrations below 60 cm^-1 counted as 60): 421.7 J/(mol K)
Rotational constants (GHz): 3.306, 0.383, 0.345

17
[SiH3]/C=C/C=C\C=C\Cl
H -3.9657 -1.2046 -1.0458
H 3.8708 0.6575 2.1287
C -1.8755 -1.1114 -0.6413
H 4.2732 1.2846 -0.1382
C 0.5841 0.4714 0.2346
C -1.8564 0.2834 -0.2525
C -0.7688 0.9836 0.1351
H -2.8095 0.7978 -0.2807
H -0.9602 -1.6867 -0.6344
C 1.6347 1.2179 0.6295
Cl -3.0830 -3.3630 -1.4818
H 3.3272 -0.8778 0.3518
H 1.4395 2.2571 0.8831
H -0.9023 2.0259 0.3992
H 0.7492 -0.5687 -0.0245
Si 3.3548 0.5435 0.7497
C -3.0123 -1.7104 -1.0125

**C#CC/C=C/C=C/C=O, C8H8O**

Frequencies (harmonic, cm-1): 70, 71, 93, 149, 176, 238, 286, 320, 349, 364, 461, 576, 650, 661, 685, 768, 870, 886, 966, 974, 1010, 1033, 1047, 1136, 1183, 1216, 1239, 1314, 1319, 1336, 1371, 1420, 1469, 1653, 1703, 1744, 2182, 2918, 3032, 3062, 3136, 3153, 3172, 3185, 3462
Zero-point energy: 83.1 kcal/mol
Entropy at 298.15 K (vibrations below 60 cm^-1 counted as 60): 408.4 J/(mol K)
Rotational constants (GHz): 5.000, 0.535, 0.485

17
C#CC/C=C/C=C/C=O
H -0.2053 2.0750 0.6625
C 0.0191 1.8441 3.2629
C -0.0076 0.0465 -0.0857
H -0.1414 2.8551 2.8448
C -0.1226 -0.6244 -2.5176
H -1.0610 -0.5522 -3.0729
C -0.1506 0.3561 -1.3802
C 0.0834 0.7698 2.2732
H 0.2381 -0.2376 2.6379
C 0.0888 -2.0112 -2.1143
H 0.6609 -0.3327 -3.2212
H -0.3041 1.3916 -1.6643
H 0.1445 -0.9865 0.2043
O 0.1279 1.6787 4.4588
C -0.0507 1.0424 0.9632
C 0.2639 -3.1528 -1.7721
H 0.4166 -4.1620 -1.4796

**C#CC/C=C/C=C\C=O, C8H8O**

Frequencies (harmonic, cm-1): 32, 88, 108, 130, 172, 219, 280, 324, 376, 401, 468, 536, 650, 660, 684, 767, 848, 929, 954, 977, 1006, 1029, 1031, 1094, 1166, 1220, 1252, 1296, 1335, 1345, 1405, 1456, 1472, 1637, 1699, 1734, 2179, 2962, 3036, 3088, 3152, 3157, 3180, 3194, 3464
Zero-point energy: 83.2 kcal/mol
Entropy at 298.15 K (vibrations below 60 cm^-1 counted as 60): 407.8 J/(mol K)
Rotational constants (GHz): 5.735, 0.499, 0.488

17
C#CC/C=C/C=C\C=O
H 0.4630 -1.7773 -0.5017
H -3.6474 -0.1640 0.9424
C 1.9605 -0.2354 -1.0147
C -0.3775 0.1191 -0.1817
H -0.2102 1.1880 -0.2152
O -3.7706 2.4118 1.0440
H 2.1061 -0.5319 -2.0563
C 3.9257 -1.2824 0.4557
H -1.8787 2.3432 0.3828
C 0.6153 -0.7043 -0.5435
H 2.0081 0.8532 -0.9815
H -1.7570 -1.4673 0.2617
C -1.6660 -0.3866 0.2531
C -2.7861 1.7981 0.6869
C 3.0476 -0.8014 -0.2143
C -2.7377 0.3356 0.6379
H 4.7048 -1.6985 1.0443

**C#CC/C=C\C=C/C=O, C8H8O**

Frequencies (harmonic, cm-1): 21, 45, 119, 136, 175, 227, 296, 319, 402, 415, 514, 547, 649, 660, 704, 744, 825, 926, 951, 976, 991, 1007, 1023, 1064, 1160, 1233, 1249, 1292, 1320, 1382, 1434, 1469, 1478, 1628, 1692, 1733, 2180, 2970, 3044, 3111, 3170, 3174, 3193, 3199, 3464
Zero-point energy: 83.4 kcal/mol
Entropy at 298.15 K (vibrations below 60 cm^-1 counted as 60): 407.1 J/(mol K)
Rotational constants (GHz): 6.426, 0.520, 0.515

17
C#CC/C=C\C=C/C=O
C 0.8402 -2.4082 -0.1701
H 1.6542 -1.9250 -2.1575
H 0.0030 -1.0762 1.1827
H -3.7419 3.2595 0.5862
C 0.5825 0.0443 -0.5798
C -2.7988 2.7995 0.7462
H 0.3300 2.0921 -0.8725
H -0.5429 0.7742 1.7838
H 0.6887 -3.2457 0.4978
C 1.4676 -2.7471 -1.4499
C 0.4556 -1.1700 0.2042
H 0.2285 2.3395 1.6524
H 1.0162 -0.0355 -1.5666
C -0.4281 1.6380 1.1327
O 1.7811 -3.8825 -1.7438
C -1.7312 2.2757 0.9379
C 0.1955 1.2675 -0.1837